# Torsional profiles (computed, isolated molecules, the rest relaxed at each angle, atoms numbered as in the SMILES, hydrogens last, machine-learned potential, ±0.1 kcal/mol)

## C#CCC(=N)O

{"c2_c3_c4_n5_angle_degrees": 0, "relative_energy_kcal_per_mol": 0.0}
{"c2_c3_c4_n5_angle_degrees": 60, "relative_energy_kcal_per_mol": 2.9}
{"c2_c3_c4_n5_angle_degrees": 120, "relative_energy_kcal_per_mol": 2.7}
{"c2_c3_c4_n5_angle_degrees": 180, "relative_energy_kcal_per_mol": 4.2}
{"c2_c3_c4_n5_angle_degrees": 240, "relative_energy_kcal_per_mol": 2.7}
{"c2_c3_c4_n5_angle_degrees": 300, "relative_energy_kcal_per_mol": 2.9}

## NC(=O)c1cncs1

{"n1_c2_c4_c5_angle_degrees": 0, "relative_energy_kcal_per_mol": 0.0}
{"n1_c2_c4_c5_angle_degrees": 60, "relative_energy_kcal_per_mol": 2.4}
{"n1_c2_c4_c5_angle_degrees": 120, "relative_energy_kcal_per_mol": 3.1}
{"n1_c2_c4_c5_angle_degrees": 180, "relative_energy_kcal_per_mol": 0.6}
{"n1_c2_c4_c5_angle_degrees": 240, "relative_energy_kcal_per_mol": 3.1}
{"n1_c2_c4_c5_angle_degrees": 300, "relative_energy_kcal_per_mol": 2.4}

## C=C[C@@H]1C[C@@H]1c1ccco1

{"c1_c2_c3_c4_angle_degrees": 0, "relative_energy_kcal_per_mol": 1.1}
{"c1_c2_c3_c4_angle_degrees": 60, "relative_energy_kcal_per_mol": 2.9}
{"c1_c2_c3_c4_angle_degrees": 120, "relative_energy_kcal_per_mol": 2.2}
{"c1_c2_c3_c4_angle_degrees": 180, "relative_energy_kcal_per_mol": 1.4}
{"c1_c2_c3_c4_angle_degrees": 240, "relative_energy_kcal_per_mol": 0.7}
{"c1_c2_c3_c4_angle_degrees": 300, "relative_energy_kcal_per_mol": 2.2}

## C/C=C/[C@@H]1CO1

{"c2_c3_c4_c5_angle_degrees": 0, "relative_energy_kcal_per_mol": 3.0}
{"c2_c3_c4_c5_angle_degrees": 60, "relative_energy_kcal_per_mol": 0.9}
{"c2_c3_c4_c5_angle_degrees": 120, "relative_energy_kcal_per_mol": 3.3}
{"c2_c3_c4_c5_angle_degrees": 180, "relative_energy_kcal_per_mol": 0.9}
{"c2_c3_c4_c5_angle_degrees": 240, "relative_energy_kcal_per_mol": 1.4}
{"c2_c3_c4_c5_angle_degrees": 300, "relative_energy_kcal_per_mol": 2.6}